# Isomers of C8H12FN3O, computed (gas phase, 298.15 K, from a machine-learned potential, ±0.6 kcal/mol)

isomer: enthalpy above the lowest of these (kcal/mol)
- CCc1c[nH]c(C(=O)NCCF)n1: 0.0
- CC(=O)n1c(F)nnc1C(C)(C)C: 28.6
- COc1nnc(F)c(N)c1C(C)C: 38.1
- CC(C)(CF)c1cnnc(CO)n1: 44.8